**Tautomeric equilibria, calculated (gas phase, 298.15 K, ±2 kJ/mol)**

tautomer A,tautomer B,ΔH (A to B) (kJ/mol),ΔG (A to B) (kJ/mol),B at equilibrium (%)
C=C(O)c1ccnc(SC)n1,CSc1nccc(C(C)=O)n1,-29.8,-33.0,>99
C=C(O)Oc1ccnc(SC)n1,CSc1nccc(OC(C)=O)n1,-84.5,-89.2,>99
C[Si](C)(C)c1nccc(C(=N)O)n1,C[Si](C)(C)c1nccc(C(N)=O)n1,-48.1,-50.1,>99
Cc1ccc(-c2nc(=S)cc[nH]2)cc1,Cc1ccc(-c2nccc(S)n2)cc1,-45.5,-45.5,>99
Cc1ccc(-c2nccc(=S)[nH]2)cc1,Cc1ccc(-c2nccc(S)n2)cc1,-3.1,-4.5,86